Computed bond strengths (gas phase, 298.15 K, some bonds left out, ±2 kJ/mol)

O=C(C=C(O)C1CC1)Cc1ccc([N+](=O)[O-])cc1:

bond	radicals formed	bond dissociation enthalpy (kJ/mol)
C-C	O=[C]C=C(O)C1CC1 + [CH2]c1ccc([N+](=O)[O-])cc1	322
C-H	O=C([CH]c1ccc([N+](=O)[O-])cc1)C=C(O)C1CC1 + [H]	363
O-H	[O]C(=CC(=O)Cc1ccc([N+](=O)[O-])cc1)C1CC1 + [H]	393
C-C	[CH2]C(=O)C=C(O)C1CC1 + O=[N+]([O-])c1cc[c]cc1	415
C-H	O=C(C=C(O)[C]1CC1)Cc1ccc([N+](=O)[O-])cc1 + [H]	422
C-H	O=C(C=C(O)C1[CH]C1)Cc1ccc([N+](=O)[O-])cc1 + [H]	458
C-H	O=C(C=C(O)C1CC1)Cc1[c]cc([N+](=O)[O-])cc1 + [H]	474
C-C	O=[C]Cc1ccc([N+](=O)[O-])cc1 + [CH]=C(O)C1CC1	474
C-H	O=C(C=C(O)C1CC1)Cc1c[c]c([N+](=O)[O-])cc1 + [H]	483
C-H	O=C([C]=C(O)C1CC1)Cc1ccc([N+](=O)[O-])cc1 + [H]	489
C-O	O=C(C=[C]C1CC1)Cc1ccc([N+](=O)[O-])cc1 + [OH]	501

CS(=O)CCC(F)(F)F:

bond	radicals formed	bond dissociation enthalpy (kJ/mol)
C-S	C[S]=O + [CH2]CC(F)(F)F	226
C-S	[CH3] + O=[S]CCC(F)(F)F	229
C-C	[CH2]S(C)=O + [CH2]C(F)(F)F	386
C-H	CS(=O)[CH]CC(F)(F)F + [H]	413
C-C	[CH2]CS(C)=O + F[C](F)F	415
C-H	[CH2]S(=O)CCC(F)(F)F + [H]	423
C-H	CS(=O)C[CH]C(F)(F)F + [H]	425
C-F	CS(=O)CC[C](F)F + [F]	534

CCOC(=O)c1cccc(NC(C)=O)c1:

bond	radicals formed	bond dissociation enthalpy (kJ/mol)
C-N	CCOC(=O)c1cccc([NH])c1 + C[C]=O	351
C-C	CCOC(=O)c1cccc(N[C]=O)c1 + [CH3]	369
C-O	[CH2]C + CC(=O)Nc1cccc(C([O])=O)c1	376
C-C	[CH3] + [CH2]OC(=O)c1cccc(NC(C)=O)c1	377
N-H	CCOC(=O)c1cccc([N]C(C)=O)c1 + [H]	408
C-H	C[CH]OC(=O)c1cccc(NC(C)=O)c1 + [H]	408
C-H	[CH2]C(=O)Nc1cccc(C(=O)OCC)c1 + [H]	410
C-O	CC[O] + CC(=O)Nc1cccc([C]=O)c1	422
C-H	[CH2]COC(=O)c1cccc(NC(C)=O)c1 + [H]	430
C-C	CCO[C]=O + CC(=O)Nc1c[c]ccc1	451
C-N	CCOC(=O)c1c[c]ccc1 + CC([NH])=O	461
C-H	CCOC(=O)c1c[c]cc(NC(C)=O)c1 + [H]	472
C-H	CCOC(=O)c1cc[c]c(NC(C)=O)c1 + [H]	476
C-H	CCOC(=O)c1[c]c(NC(C)=O)ccc1 + [H]	479
C-H	CCOC(=O)c1[c]ccc(NC(C)=O)c1 + [H]	479

FCN1CCN=N1:

bond	radicals formed	bond dissociation enthalpy (kJ/mol)
C-H	FCN1C[CH]N=N1 + [H]	349
C-N	[CH2]F + C1CN=N[N]1	354
C-H	FCN1[CH]CN=N1 + [H]	387
C-H	F[CH]N1CCN=N1 + [H]	416
C-F	[F] + [CH2]N1CCN=N1	458

COc1cccc(CCC=O)c1:

bond	radicals formed	bond dissociation enthalpy (kJ/mol)
C-O	[CH3] + [O]c1cccc(CCC=O)c1	272
C-C	[CH2]c1cccc(OC)c1 + [CH2]C=O	297
C-C	[CH2]Cc1cccc(OC)c1 + [CH]=O	353
C-H	COc1cccc([CH]CC=O)c1 + [H]	370
C-H	COc1cccc(CC[C]=O)c1 + [H]	374
C-H	COc1cccc(C[CH]C=O)c1 + [H]	378
C-H	[CH2]Oc1cccc(CCC=O)c1 + [H]	409
C-O	C[O] + O=CCCc1c[c]ccc1	427
C-C	COc1c[c]ccc1 + [CH2]CC=O	430
C-H	COc1c[c]cc(CCC=O)c1 + [H]	470
C-H	COc1[c]c(CCC=O)ccc1 + [H]	472
C-H	COc1[c]ccc(CCC=O)c1 + [H]	474
C-H	COc1cc[c]c(CCC=O)c1 + [H]	474

CC(=O)CN=C=N:

bond	radicals formed	bond dissociation enthalpy (kJ/mol)
C-N	[CH2]C(C)=O + [N]=C=N	288
C-C	C[C]=O + [CH2]N=C=N	320
C-H	CC(=O)[CH]N=C=N + [H]	346
C-C	[CH3] + N=C=NC[C]=O	357
N-H	CC(=O)CN=C=[N] + [H]	380
C-H	[CH2]C(=O)CN=C=N + [H]	404

CN(C)C=[N+](C)[O-]:

bond	radicals formed	bond dissociation enthalpy (kJ/mol)
C-N	[CH3] + C[N]C=[N+](C)[O-]	209
C-H	[CH2]N(C)C=[N+](C)[O-] + [H]	380
C-H	[CH2][N+]([O-])=CN(C)C + [H]	387
C-H	CN(C)[C]=[N+](C)[O-] + [H]	401
C-N	C[N]C + [CH]=[N+](C)[O-]	415

CC(=O)NC1OC1S:

bond	radicals formed	bond dissociation enthalpy (kJ/mol)
C-S	CC(=O)NC1[CH]O1 + [SH]	332
S-H	CC(=O)NC1OC1[S] + [H]	360
C-C	[CH3] + O=[C]NC1OC1S	374
C-N	C[C]=O + [NH]C1OC1S	390
C-H	[CH2]C(=O)NC1OC1S + [H]	412
C-H	CC(=O)NC1O[C]1S + [H]	413
C-H	CC(=O)N[C]1OC1S + [H]	424
C-N	CC([NH])=O + SC1[CH]O1	432
N-H	CC(=O)[N]C1OC1S + [H]	444